Calculated enthalpies of isomers (isolated molecules, 298.15 K)

C10H19NO2 (±0.2 kcal/mol):

{"isomer": "CO/C(CC(C)(C)C)=N\\CC(C)=O", "enthalpy_above_the_lowest_of_these_kcal_per_mol": 4.7}
{"isomer": "CO/C(CC(C)(C)C)=N/CC(C)=O", "enthalpy_above_the_lowest_of_these_kcal_per_mol": 0.0}

C13H14S (±0.6 kcal/mol):

{"isomer": "C=C/C=C/S[C@H](C=C)c1ccccc1", "enthalpy_above_the_lowest_of_these_kcal_per_mol": 4.9}
{"isomer": "C=C(C)[C@@H]1C=C[C@H](c2cccs2)C=C1", "enthalpy_above_the_lowest_of_these_kcal_per_mol": 0.0}

C15H23FN3O3P (±0.3 kcal/mol):

{"isomer": "CP(C)[C@H](c1cnncc1C(=O)O)[C@H](F)OCNC1CCCC1", "enthalpy_above_the_lowest_of_these_kcal_per_mol": 0.2}
{"isomer": "CP(C)[C@H](c1cnncc1C(=O)O)[C@@H](F)OCNC1CCCC1", "enthalpy_above_the_lowest_of_these_kcal_per_mol": 0.0}

C14H12O3S (±0.8 kcal/mol):

{"isomer": "O=C(COc1ccccc1)C(=O)Cc1cccs1", "enthalpy_above_the_lowest_of_these_kcal_per_mol": 16.5}
{"isomer": "O=C(/C=C/[C@H](O)c1cccs1)Oc1ccccc1", "enthalpy_above_the_lowest_of_these_kcal_per_mol": 9.2}
{"isomer": "COc1ccc(C(=O)CC(=O)c2cccs2)cc1", "enthalpy_above_the_lowest_of_these_kcal_per_mol": 4.2}
{"isomer": "O=C1OC[C@H](c2cccs2)[C@H]1Oc1ccccc1", "enthalpy_above_the_lowest_of_these_kcal_per_mol": 2.8}
{"isomer": "O=C1OC[C@H](Oc2ccccc2)[C@H]1c1cccs1", "enthalpy_above_the_lowest_of_these_kcal_per_mol": 0.0}

C12H16N2 (±0.2 kcal/mol):

{"isomer": "c1cc2c(cn1)[C@H]1CCNC[C@@H]1CC2", "enthalpy_above_the_lowest_of_these_kcal_per_mol": 0.2}
{"isomer": "c1cc2c(cn1)[C@H]1CCNC[C@H]1CC2", "enthalpy_above_the_lowest_of_these_kcal_per_mol": 0.0}

C7H11BO5 (±0.2 kcal/mol):

{"isomer": "C=C[C@H](OC/C=C\\B(O)O)C(=O)O", "enthalpy_above_the_lowest_of_these_kcal_per_mol": 0.5}
{"isomer": "C=C[C@H](OC/C=C/B(O)O)C(=O)O", "enthalpy_above_the_lowest_of_these_kcal_per_mol": 0.0}